Reaction energies, calculated (gas phase, 298.15 K, ±0.5 kcal/mol)

| reaction | type | heat of reaction (kcal/mol) |
| --- | --- | --- |
| [SiH3]C=CS + O (water) → OC([SiH3])CS | addition of water to the C=C bond | -4.4 |
| CC(=O)CC=C[N+](=O)[O-] + CO (methanol) → COC(C)(O)CC=C[N+](=O)[O-] | addition of methanol to the carbonyl group | -10.6 |
| O=[N+]([O-])C=CCCO → C=CC=C[N+](=O)[O-] + O (water) | loss of water | 5.1 |
| O=[N+]([O-])C=CS + Cl (hydrogen chloride) → O=[N+]([O-])C(Cl)CS | addition of hydrogen chloride to the C=C bond | -9.8 |